Conformers (calculated, isolated molecules, atoms numbered as in the SMILES, hydrogens last, ±0.4 kJ/mol)

N#C[C@@H](Cc1ccncc1)c1ccc(F)cc1

| conformer | shape | energy above the lowest (kJ/mol) |
| --- | --- | --- |
| 1 | C2-C3-C4-C5 66°; C3-C4-C5-C6 92°; C2-C3-C11-C12 153° | 0.00 |
| 2 | C2-C3-C4-C5 -175°; C3-C4-C5-C6 -96°; C2-C3-C11-C12 -40° | 0.42 |
| 3 | C2-C3-C4-C5 -64°; C3-C4-C5-C6 -90°; C2-C3-C11-C12 153° | 3.54 |

C=COCF

| conformer | shape | energy above the lowest (kJ/mol) |
| --- | --- | --- |
| 1 | C1-C2-O3-C4 -12°; C2-O3-C4-F5 75° | 0.00 |
| 2 | C1-C2-O3-C4 -172°; C2-O3-C4-F5 74° | 2.95 |
| 3 | C1-C2-O3-C4 0°; C2-O3-C4-F5 180° | 9.90 |

10
C=COCF conformer 1, 0.00 kJ/mol
C 1.3072 -0.3553 0.5131
C 0.2922 -1.0617 0.0244
O -0.8689 -0.5777 -0.5155
C -1.1193 0.7669 -0.3397
F -0.3261 1.5300 -1.1656
H 1.3458 0.7217 0.4891
H 2.1453 -0.8907 0.9286
H 0.2873 -2.1405 0.0042
H -0.9108 1.0737 0.6857
H -2.1527 0.9335 -0.6243

10
C=COCF conformer 2, 2.95 kJ/mol
C 1.9183 0.3008 -0.0093
C 0.6705 -0.0916 -0.2259
O -0.3957 0.6109 0.2746
C -1.6163 -0.0081 0.1249
F -1.7381 -1.0567 1.0082
H 2.1350 1.1716 0.5896
H 2.7305 -0.2611 -0.4391
H 0.4139 -0.9679 -0.8085
H -1.7384 -0.4228 -0.8768
H -2.3798 0.7249 0.3623

10
C=COCF conformer 3, 9.90 kJ/mol
C -0.3576 0.1280 1.4131
C 0.7138 -0.3375 0.7700
O 0.9083 -0.3955 -0.5711
C -0.1415 0.0937 -1.3462
F 0.2452 -0.0466 -2.6372
H -1.2282 0.5267 0.9175
H -0.3564 0.1052 2.4902
H 1.5729 -0.7325 1.2896
H -0.3097 1.1529 -1.1420
H -1.0469 -0.4944 -1.1840

FC(F)(F)[C@@H]1CC[C@@H]2CCCCCC[C@H]21

| conformer | shape | energy above the lowest (kJ/mol) |
| --- | --- | --- |
| 1 | F1-C2-C5-C6 54° | 0.00 |
| 2 | F1-C2-C5-C6 176° | 1.32 |
| 3 | F1-C2-C5-C6 -63° | 6.85 |
| 4 | F1-C2-C5-C6 -55° | 10.19 |
| 5 | F1-C2-C5-C6 -59° | 13.15 |

FC(F)(F)[C@@H]1CC[C@H]2CCCCCC[C@@H]21

| conformer | shape | energy above the lowest (kJ/mol) |
| --- | --- | --- |
| 1 | F1-C2-C5-C6 173° | 0.00 |
| 2 | F1-C2-C5-C6 57° | 5.35 |
| 3 | F1-C2-C5-C6 -59° | 9.79 |

FC(F)(F)[C@@H]1CC[C@H]2CCCCCC[C@H]21

| conformer | shape | energy above the lowest (kJ/mol) |
| --- | --- | --- |
| 1 | F1-C2-C5-C6 -59° | 0.00 |
| 2 | F1-C2-C5-C6 -65° | 8.80 |
| 3 | F1-C2-C5-C6 62° | 10.56 |

CC(C)[C@@H]1C[C@@H]1/C=C/Oc1ccccc1

| conformer | shape | energy above the lowest (kJ/mol) |
| --- | --- | --- |
| 1 | C1-C2-C4-C5 152°; C5-C6-C7-C8 148°; C7-C8-O9-C10 -143°; C8-O9-C10-C11 23° | 0.00 |
| 2 | C1-C2-C4-C5 153°; C5-C6-C7-C8 152°; C7-C8-O9-C10 147°; C8-O9-C10-C11 158° | 0.17 |
| 3 | C1-C2-C4-C5 -80°; C5-C6-C7-C8 30°; C7-C8-O9-C10 150°; C8-O9-C10-C11 -25° | 1.29 |
| 4 | C1-C2-C4-C5 -86°; C5-C6-C7-C8 148°; C7-C8-O9-C10 -8°; C8-O9-C10-C11 -77° | 2.34 |
| 5 | C1-C2-C4-C5 157°; C5-C6-C7-C8 27°; C7-C8-O9-C10 -3°; C8-O9-C10-C11 101° | 4.20 |